## Vibrations, calculated (gas phase, harmonic)

### C=C(C)C(CCC#N)(OC)OC, C9H15NO2

Harmonic vibrations (cm^-1): 43, 64, 96, 103, 117, 128, 166, 170, 179, 193, 254, 272, 333, 348, 373, 384, 398, 467, 475, 537, 562, 655, 727, 766, 776, 914, 937, 949, 965, 1011, 1020, 1070, 1083, 1085, 1112, 1143, 1177, 1187, 1190, 1220, 1225, 1255, 1287, 1310, 1355, 1394, 1415, 1445, 1470, 1476, 1483, 1487, 1497, 1498, 1505, 1515, 1521, 1531, 1703, 2297, 3026, 3030, 3036, 3066, 3087, 3098, 3098, 3100, 3109, 3134, 3136, 3148, 3152, 3154, 3257
Zero-point energy: 144.3 kcal/mol
Entropy at 298.15 K (vibrations below 60 cm^-1 counted as 60): 491.4 J/(mol K)
Rotational constants (GHz): 1.290, 0.636, 0.546

### C=C(C)C(CCc1ccccc1)(OC)OC, C14H20O2

Harmonic vibrations (cm^-1): 21, 29, 55, 64, 98, 125, 137, 148, 178, 183, 208, 215, 268, 269, 295, 332, 350, 377, 402, 411, 460, 498, 533, 565, 568, 629, 656, 708, 715, 746, 775, 776, 838, 859, 922, 927, 937, 962, 987, 1002, 1004, 1019, 1033, 1050, 1065, 1069, 1083, 1090, 1112, 1144, 1171, 1176, 1186, 1192, 1197, 1202, 1226, 1236, 1241, 1301, 1306, 1336, 1358, 1365, 1390, 1412, 1442, 1471, 1476, 1479, 1486, 1487, 1498, 1500, 1506, 1510, 1518, 1531, 1533, 1632, 1654, 1701, 3028, 3039, 3039, 3046, 3059, 3092, 3098, 3108, 3109, 3116, 3133, 3138, 3144, 3147, 3166, 3167, 3184, 3193, 3207, 3239
Zero-point energy: 195.9 kcal/mol
Entropy at 298.15 K (vibrations below 60 cm^-1 counted as 60): 547.9 J/(mol K)
Rotational constants (GHz): 0.968, 0.269, 0.252

### C=C(C)C(COC(F)(F)F)(OC)OC, C8H13F3O3

Harmonic vibrations (cm^-1): 8, 36, 53, 93, 102, 114, 128, 166, 176, 184, 201, 252, 267, 307, 359, 369, 389, 440, 457, 470, 507, 560, 625, 630, 633, 686, 734, 780, 892, 908, 949, 960, 1015, 1029, 1074, 1090, 1102, 1131, 1175, 1180, 1186, 1189, 1197, 1227, 1252, 1265, 1283, 1326, 1356, 1415, 1425, 1446, 1471, 1479, 1489, 1496, 1503, 1509, 1517, 1524, 1538, 1707, 3029, 3034, 3036, 3092, 3098, 3102, 3105, 3133, 3147, 3151, 3154, 3157, 3263
Zero-point energy: 133.7 kcal/mol
Entropy at 298.15 K (vibrations below 60 cm^-1 counted as 60): 521.3 J/(mol K)
Rotational constants (GHz): 1.070, 0.438, 0.393

### C=C(C)C(CSC)(OC)OC, C8H16O2S

Harmonic vibrations (cm^-1): 44, 65, 76, 87, 116, 134, 172, 182, 187, 191, 217, 256, 271, 314, 360, 378, 393, 465, 499, 559, 642, 721, 740, 753, 812, 872, 944, 946, 972, 980, 1005, 1024, 1043, 1073, 1104, 1122, 1169, 1186, 1188, 1221, 1226, 1254, 1287, 1349, 1360, 1411, 1443, 1468, 1474, 1477, 1482, 1491, 1493, 1495, 1506, 1508, 1521, 1529, 1705, 3024, 3030, 3034, 3039, 3065, 3096, 3098, 3098, 3114, 3124, 3130, 3142, 3145, 3147, 3154, 3258
Zero-point energy: 145.3 kcal/mol
Entropy at 298.15 K (vibrations below 60 cm^-1 counted as 60): 495.7 J/(mol K)
Rotational constants (GHz): 1.272, 0.727, 0.616

### C=C(C)CC(CC#N)(OC)OC, C9H15NO2

Harmonic vibrations (cm^-1): 45, 63, 103, 118, 126, 139, 158, 175, 219, 236, 251, 297, 320, 349, 380, 384, 421, 434, 452, 501, 617, 643, 720, 809, 833, 871, 917, 932, 954, 1000, 1005, 1050, 1072, 1080, 1112, 1152, 1168, 1186, 1188, 1226, 1229, 1267, 1292, 1325, 1346, 1367, 1414, 1454, 1464, 1470, 1479, 1483, 1492, 1503, 1511, 1514, 1521, 1529, 1699, 2300, 3028, 3030, 3038, 3057, 3088, 3096, 3099, 3110, 3114, 3129, 3139, 3141, 3149, 3150, 3232
Zero-point energy: 144.3 kcal/mol
Entropy at 298.15 K (vibrations below 60 cm^-1 counted as 60): 484.7 J/(mol K)
Rotational constants (GHz): 1.063, 0.931, 0.572

### C=C(C)CC(CCO)(OC)OC, C9H18O3

Harmonic vibrations (cm^-1): 39, 69, 94, 113, 118, 156, 166, 189, 203, 212, 241, 256, 289, 334, 352, 384, 419, 437, 478, 508, 532, 585, 641, 707, 755, 846, 856, 899, 916, 931, 988, 1004, 1036, 1058, 1072, 1095, 1102, 1109, 1167, 1183, 1184, 1188, 1218, 1228, 1247, 1272, 1304, 1320, 1360, 1396, 1406, 1418, 1447, 1450, 1463, 1473, 1476, 1478, 1486, 1500, 1506, 1509, 1516, 1522, 1528, 1699, 3023, 3034, 3038, 3043, 3043, 3053, 3093, 3096, 3100, 3105, 3106, 3109, 3130, 3140, 3141, 3144, 3228, 3802
Zero-point energy: 166.6 kcal/mol
Entropy at 298.15 K (vibrations below 60 cm^-1 counted as 60): 492.6 J/(mol K)
Rotational constants (GHz): 1.127, 0.678, 0.602